Heats of reaction (computed, gas phase, 298.15 K, from a machine-learned potential, ±3 kJ/mol):

reaction                                                             type                            heat of reaction (kJ/mol)  Gibbs energy of reaction (kJ/mol)
C=CC=C(C(=O)Cl)C1CO1 + hydrogen, [H][H] ⇌ C=CCC(C(=O)Cl)C1CO1        hydrogenation of the C=C bond   -95.4                      -59.0
CN(CC=O)C(=O)CC(N)=O + water, O ⇌ CN(CC=O)C(=O)CC(=O)O + ammonia, N  hydrolysis of the C(=O)-N bond  10.0                       10.8